**Computed conformers (isolated molecules, atoms numbered as in the SMILES, hydrogens last, ±0.4 kJ/mol)**

O[C@H](Br)/C=C/Cc1ccccc1

conformer: shape | energy above the lowest (kJ/mol)
- 1: H13-O1-C2-Br3 68°; O1-C2-C4-C5 -5°; C4-C5-C6-C7 -116°; C5-C6-C7-C8 58° | 0.0
- 2: H13-O1-C2-Br3 69°; O1-C2-C4-C5 -8°; C4-C5-C6-C7 -119°; C5-C6-C7-C8 -117° | 0.1
- 3: H13-O1-C2-Br3 67°; O1-C2-C4-C5 -5°; C4-C5-C6-C7 3°; C5-C6-C7-C8 -89° | 0.2
- 4: H13-O1-C2-Br3 -59°; O1-C2-C4-C5 -131°; C4-C5-C6-C7 -120°; C5-C6-C7-C8 -108° | 1.5
- 5: H13-O1-C2-Br3 68°; O1-C2-C4-C5 -6°; C4-C5-C6-C7 121°; C5-C6-C7-C8 -79° | 2.2

CN1CC[C@H](C(=O)O)CC1=O

- 1: C4-C5-C6-O7 -12°; C5-C6-O8-H20 178° | 0.0
- 2: C4-C5-C6-O7 -107°; C5-C6-O8-H20 -178° | 1.9
- 3: C4-C5-C6-O7 7°; C5-C6-O8-H20 -179° | 2.1
- 4: C4-C5-C6-O7 122°; C5-C6-O8-H20 -180° | 3.5
- 5: C4-C5-C6-O7 -91°; C5-C6-O8-H20 -177° | 12.2

COC(=O)C=C(C1CC1)C1CC1

- 1: C1-O2-C3-O4 0°; O2-C3-C5-C6 179°; C5-C6-C7-C8 152°; C5-C6-C10-C11 -14° | 0.0
- 2: C1-O2-C3-O4 0°; O2-C3-C5-C6 10°; C5-C6-C7-C8 26°; C5-C6-C10-C11 -133° | 9.9
- 3: C1-O2-C3-O4 -3°; O2-C3-C5-C6 -34°; C5-C6-C7-C8 6°; C5-C6-C10-C11 -60° | 18.3

COC(=O)CC(=O)OC

- 1: C1-O2-C3-O4 -4°; O2-C3-C5-C6 -83°; C3-C5-C6-O7 -2°; C5-C6-O8-C9 179° | 0.0
- 2: C1-O2-C3-O4 2°; O2-C3-C5-C6 51°; C3-C5-C6-O7 -132°; C5-C6-O8-C9 -180° | 0.9
- 3: C1-O2-C3-O4 0°; O2-C3-C5-C6 -158°; C3-C5-C6-O7 97°; C5-C6-O8-C9 3° | 31.3
- 4: C1-O2-C3-O4 -5°; O2-C3-C5-C6 -82°; C3-C5-C6-O7 1°; C5-C6-O8-C9 0° | 31.7

17
COC(=O)CC(=O)OC conformer 1, 0.0 kJ/mol
C 0.663 -3.131 0.459
O 0.358 -1.782 0.830
C 1.205 -0.871 0.336
O 2.186 -1.135 -0.307
C 0.759 0.523 0.687
C -0.292 0.996 -0.289
O -0.688 0.377 -1.239
O -0.726 2.219 0.046
C -1.720 2.753 -0.838
H 0.601 -3.241 -0.620
H -0.082 -3.744 0.952
H 1.664 -3.396 0.790
H 0.342 0.559 1.691
H 1.612 1.196 0.636
H -2.591 2.104 -0.860
H -1.318 2.847 -1.843
H -1.974 3.726 -0.433

17
COC(=O)CC(=O)OC conformer 2, 0.9 kJ/mol
C 1.406 -1.862 1.477
O 0.957 -1.191 0.294
C 1.473 0.033 0.120
O 2.273 0.539 0.860
C 0.934 0.665 -1.140
C -0.572 0.613 -1.221
O -1.201 0.251 -2.179
O -1.124 1.054 -0.082
C -2.556 1.038 -0.072
H 1.178 -1.263 2.355
H 2.477 -2.033 1.429
H 0.867 -2.802 1.501
H 1.262 1.701 -1.159
H 1.332 0.144 -2.007
H -2.843 1.368 0.920
H -2.920 0.033 -0.266
H -2.945 1.712 -0.830

17
COC(=O)CC(=O)OC conformer 3, 31.3 kJ/mol
C -1.345 -1.377 2.330
O -0.433 -1.497 1.229
C -0.058 -0.332 0.692
O -0.441 0.743 1.076
C 0.880 -0.558 -0.469
C 1.719 0.672 -0.761
O 2.832 0.782 -0.329
O 1.208 1.644 -1.534
C -0.132 1.555 -2.020
H -0.874 -0.833 3.145
H -1.575 -2.392 2.627
H -2.243 -0.850 2.020
H 1.564 -1.363 -0.219
H 0.283 -0.874 -1.323
H -0.836 1.440 -1.201
H -0.233 0.743 -2.739
H -0.315 2.497 -2.524

17
COC(=O)CC(=O)OC conformer 4, 31.7 kJ/mol
C -2.826 -0.429 1.479
O -1.551 -0.652 0.863
C -1.245 0.226 -0.096
O -1.985 1.080 -0.503
C 0.157 0.000 -0.602
C 1.141 0.682 0.331
O 0.806 1.284 1.310
O 2.449 0.594 0.018
C 2.861 -0.117 -1.147
H -2.847 0.557 1.934
H -2.924 -1.202 2.232
H -3.620 -0.503 0.741
H 0.236 0.422 -1.602
H 0.373 -1.066 -0.651
H 2.572 -1.165 -1.096
H 2.461 0.337 -2.052
H 3.943 -0.046 -1.159

CC(=O)NC/C=C/OS(=O)(=O)O

- 1: C1-C2-N4-C5 -179°; C2-N4-C5-C6 -57°; N4-C5-C6-C7 116°; C6-C7-O8-S9 112°; C7-O8-S9-O10 -175°; hydrogen bond O12-H···O3 1.75 Å | 0.0
- 2: C1-C2-N4-C5 176°; C2-N4-C5-C6 -80°; N4-C5-C6-C7 -118°; C6-C7-O8-S9 152°; C7-O8-S9-O10 173° | 19.5
- 3: C1-C2-N4-C5 177°; C2-N4-C5-C6 -77°; N4-C5-C6-C7 -120°; C6-C7-O8-S9 -144°; C7-O8-S9-O10 -171° | 19.9
- 4: C1-C2-N4-C5 -175°; C2-N4-C5-C6 80°; N4-C5-C6-C7 118°; C6-C7-O8-S9 -135°; C7-O8-S9-O10 -37° | 23.5